## Calculated acidities (gas phase, 298.15 K, from a machine-learned potential, ±0.02 eV)

### C#Cc1ccc(C(F)(F)F)nc1

| ion formed | atom | deprotonation enthalpy (eV) |
| --- | --- | --- |
| [C-]#Cc1ccc(C(F)(F)F)nc1 | C | 15.564 |

### C#Cc1ccc(C)cn1

| ion formed | atom | deprotonation enthalpy (eV) |
| --- | --- | --- |
| [C-]#Cc1ccc(C)cn1 | C | 16.049 |

### C#Cc1ccc(C=O)nc1

| ion formed | atom | deprotonation enthalpy (eV) |
| --- | --- | --- |
| [C-]#Cc1ccc(C=O)nc1 | C | 15.541 |

### C#Cc1ccc(CC)nc1

| ion formed | atom | deprotonation enthalpy (eV) |
| --- | --- | --- |
| [C-]#Cc1ccc(CC)nc1 | C | 15.953 |

### C#Cc1ccc(CN)cn1

| ion formed | atom | deprotonation enthalpy (eV) |
| --- | --- | --- |
| [C-]#Cc1ccc(CN)cn1 | C | 15.967 |
| C#Cc1ccc(C[NH-])cn1 | N | 16.550 |

### C#Cc1ccc(CO)cn1

| ion formed | atom | deprotonation enthalpy (eV) |
| --- | --- | --- |
| C#Cc1ccc(C[O-])cn1 | O | 15.654 |
| [C-]#Cc1ccc(CO)cn1 | C | 15.876 |

### C#Cc1ccc(Cc2ccccc2)nc1

| ion formed | atom | deprotonation enthalpy (eV) |
| --- | --- | --- |
| [C-]#Cc1ccc(Cc2ccccc2)nc1 | C | 15.891 |

### C#Cc1ccc(Cl)cn1

| ion formed | atom | deprotonation enthalpy (eV) |
| --- | --- | --- |
| [C-]#Cc1ccc(Cl)cn1 | C | 15.816 |